# Conformers of CS(=O)(=O)[C@@](O)(c1ccccc1)c1ccccc1C=O (computed, isolated molecules, atoms numbered as in the SMILES, hydrogens last, from a machine-learned potential, ±0.4 kJ/mol)

conformer	shape	energy above the lowest (kJ/mol)
1	C1-S2-C5-O6 -59°; S2-C5-O6-H24 -75°; S2-C5-C7-C8 45°; S2-C5-C13-C14 -108°; C17-C18-C19-O20 -148°; hydrogen bond O6-H···O20 1.64 Å	0.0
2	C1-S2-C5-O6 -62°; S2-C5-O6-H24 -60°; S2-C5-C7-C8 -101°; S2-C5-C13-C14 -4°; C17-C18-C19-O20 -8°	4.1
3	C1-S2-C5-O6 67°; S2-C5-O6-H24 61°; S2-C5-C7-C8 -20°; S2-C5-C13-C14 106°; C17-C18-C19-O20 -3°	6.8
4	C1-S2-C5-O6 64°; S2-C5-O6-H24 48°; S2-C5-C7-C8 77°; S2-C5-C13-C14 -27°; C17-C18-C19-O20 23°; hydrogen bond O6-H···O3 2.16 Å	10.3